**Enthalpies of homolysis, computed (isolated molecules, 298.15 K, machine-learned potential, ±2 kJ/mol)**

**NCCC(=O)CC(O)OC(F)(F)F**

| bond | radicals formed | enthalpy of homolysis (kJ/mol) |
| --- | --- | --- |
| C-F | NCCC(=O)CC(O)O[C](F)F + fluorine atom ([F]) | 531.3 |
| O-H | NCCC(=O)CC([O])OC(F)(F)F + hydrogen atom ([H]) | 453.4 |
| C-O | NCCC(=O)CC([O])O + F[C](F)F | 432.3 |
| C-O | NCCC(=O)C[CH]OC(F)(F)F + hydroxyl radical ([OH]) | 426.1 |
| N-H | [NH]CCC(=O)CC(O)OC(F)(F)F + hydrogen atom ([H]) | 418.5 |
| C-H | NCCC(=O)C[C](O)OC(F)(F)F + hydrogen atom ([H]) | 416.3 |
| C-O | NCCC(=O)C[CH]O + [O]C(F)(F)F | 416.2 |
| C-H | NCCC(=O)[CH]C(O)OC(F)(F)F + hydrogen atom ([H]) | 405.8 |
| C-H | NC[CH]C(=O)CC(O)OC(F)(F)F + hydrogen atom ([H]) | 393.6 |
| C-H | N[CH]CC(=O)CC(O)OC(F)(F)F + hydrogen atom ([H]) | 381.9 |
| C-C | [CH2]CN + O=[C]CC(O)OC(F)(F)F | 366.0 |
| C-N | amino radical ([NH2]) + [CH2]CC(=O)CC(O)OC(F)(F)F | 363.6 |
| C-C | NCC[C]=O + [CH2]C(O)OC(F)(F)F | 361.7 |
| C-C | [CH2]C(=O)CCN + O[CH]OC(F)(F)F | 360.9 |
| C-C | [CH2]N + [CH2]C(=O)CC(O)OC(F)(F)F | 323.2 |

**NS(=O)(=O)c1cnsn1**

| bond | radicals formed | enthalpy of homolysis (kJ/mol) |
| --- | --- | --- |
| C-H | NS(=O)(=O)c1[c]nsn1 + hydrogen atom ([H]) | 482.4 |
| N-H | [NH]S(=O)(=O)c1cnsn1 + hydrogen atom ([H]) | 451.9 |
| C-S | N[S](=O)=O + [c]1cnsn1 | 338.0 |
| N-S | amino radical ([NH2]) + O=[S](=O)c1cnsn1 | 331.5 |

**COC1CN(C=O)CCO1**

| bond | radicals formed | enthalpy of homolysis (kJ/mol) |
| --- | --- | --- |
| C-H | COC1CN(C=O)C[CH]O1 + hydrogen atom ([H]) | 412.8 |
| C-H | [CH2]OC1CN(C=O)CCO1 + hydrogen atom ([H]) | 408.0 |
| C-H | CO[C]1CN(C=O)CCO1 + hydrogen atom ([H]) | 403.0 |
| C-H | COC1CN(C=O)[CH]CO1 + hydrogen atom ([H]) | 400.1 |
| C-H | COC1CN([C]=O)CCO1 + hydrogen atom ([H]) | 397.4 |
| C-N | COC1C[N]CCO1 + formyl radical ([CH]=O) | 396.6 |
| C-H | COC1[CH]N(C=O)CCO1 + hydrogen atom ([H]) | 395.3 |
| C-O | methoxy radical (C[O]) + O=CN1C[CH]OCC1 | 383.4 |
| C-O | methyl radical ([CH3]) + [O]C1CN(C=O)CCO1 | 357.2 |

**NC(O)CCC(=O)O**

| bond | radicals formed | enthalpy of homolysis (kJ/mol) |
| --- | --- | --- |
| C-O | NC(O)CC[C]=O + hydroxyl radical ([OH]) | 463.0 |
| O-H | NC(O)CCC([O])=O + hydrogen atom ([H]) | 462.1 |
| O-H | NC([O])CCC(=O)O + hydrogen atom ([H]) | 448.5 |
| N-H | [NH]C(O)CCC(=O)O + hydrogen atom ([H]) | 429.0 |
| C-H | NC(O)[CH]CC(=O)O + hydrogen atom ([H]) | 418.1 |
| C-C | [CH2]CC(N)O + O=[C]O | 396.9 |
| C-O | N[CH]CCC(=O)O + hydroxyl radical ([OH]) | 396.7 |
| C-H | NC(O)C[CH]C(=O)O + hydrogen atom ([H]) | 393.8 |
| C-H | N[C](O)CCC(=O)O + hydrogen atom ([H]) | 393.5 |
| C-C | [CH2]C(N)O + [CH2]C(=O)O | 370.8 |
| C-C | N[CH]O + [CH2]CC(=O)O | 370.2 |
| C-N | amino radical ([NH2]) + O=C(O)CC[CH]O | 364.9 |

**C=Cc1cc(CO)n[nH]1**

| bond | radicals formed | enthalpy of homolysis (kJ/mol) |
| --- | --- | --- |
| C-C | vinyl radical ([CH]=C) + OCc1c[c][nH]n1 | 517.2 |
| C-H | C=Cc1[c]c(CO)n[nH]1 + hydrogen atom ([H]) | 505.3 |
| C-H | [CH]=Cc1cc(CO)n[nH]1 + hydrogen atom ([H]) | 464.2 |
| O-H | C=Cc1cc(C[O])n[nH]1 + hydrogen atom ([H]) | 442.3 |
| C-C | C=Cc1c[c]n[nH]1 + [CH2]O | 441.2 |
| C-H | C=[C]c1cc(CO)n[nH]1 + hydrogen atom ([H]) | 439.2 |
| N-H | C=CC1=CC(CO)=N[N]1 + hydrogen atom ([H]) | 416.3 |
| C-O | [CH2]c1cc(C=C)[nH]n1 + hydroxyl radical ([OH]) | 349.8 |
| C-H | C=Cc1cc([CH]O)n[nH]1 + hydrogen atom ([H]) | 347.7 |

**CC(=O)c1ccc(C#N)[nH]1**

| bond | radicals formed | enthalpy of homolysis (kJ/mol) |
| --- | --- | --- |
| C-C | CC(=O)c1cc[c][nH]1 + [C]#N | 582.1 |
| C-H | CC(=O)c1c[c]c(C#N)[nH]1 + hydrogen atom ([H]) | 504.7 |
| C-H | CC(=O)c1[c]cc(C#N)[nH]1 + hydrogen atom ([H]) | 502.0 |
| C-C | acetyl radical (C[C]=O) + N#Cc1cc[c][nH]1 | 456.6 |
| N-H | CC(=O)C1=CC=C(C#N)[N]1 + hydrogen atom ([H]) | 413.1 |
| C-H | [CH2]C(=O)c1ccc(C#N)[nH]1 + hydrogen atom ([H]) | 402.9 |
| C-C | methyl radical ([CH3]) + N#Cc1ccc([C]=O)[nH]1 | 370.0 |

**C=CCC=CC(C)(C)C**

| bond | radicals formed | enthalpy of homolysis (kJ/mol) |
| --- | --- | --- |
| C-H | [CH]=CCC=CC(C)(C)C + hydrogen atom ([H]) | 465.1 |
| C-H | C=CCC=[C]C(C)(C)C + hydrogen atom ([H]) | 453.0 |
| C-H | C=CC[C]=CC(C)(C)C + hydrogen atom ([H]) | 452.3 |
| C-H | C=[C]CC=CC(C)(C)C + hydrogen atom ([H]) | 451.1 |
| C-H | [CH2]C(C)(C)C=CCC=C + hydrogen atom ([H]) | 428.1 |
| C-C | [CH]=CCC=C + tert-butyl radical (C[C](C)C) | 410.5 |
| C-C | vinyl radical ([CH]=C) + [CH2]C=CC(C)(C)C | 360.3 |
| C-C | allyl radical ([CH2]C=C) + [CH]=CC(C)(C)C | 358.6 |
| C-H | C=C[CH]C=CC(C)(C)C + hydrogen atom ([H]) | 315.6 |
| C-C | C=CCC=C[C](C)C + methyl radical ([CH3]) | 307.4 |

**COC(=O)c1cccc(NC(=O)CBr)c1**

| bond | radicals formed | enthalpy of homolysis (kJ/mol) |
| --- | --- | --- |
| C-H | COC(=O)c1[c]c(NC(=O)CBr)ccc1 + hydrogen atom ([H]) | 479.4 |
| C-H | COC(=O)c1[c]ccc(NC(=O)CBr)c1 + hydrogen atom ([H]) | 479.0 |
| C-H | COC(=O)c1cc[c]c(NC(=O)CBr)c1 + hydrogen atom ([H]) | 475.0 |
| C-H | COC(=O)c1c[c]cc(NC(=O)CBr)c1 + hydrogen atom ([H]) | 472.8 |
| C-N | COC(=O)c1c[c]ccc1 + [NH]C(=O)CBr | 471.8 |
| C-C | CO[C]=O + O=C(CBr)Nc1c[c]ccc1 | 451.5 |
| C-O | methoxy radical (C[O]) + O=[C]c1cccc(NC(=O)CBr)c1 | 422.5 |
| C-H | [CH2]OC(=O)c1cccc(NC(=O)CBr)c1 + hydrogen atom ([H]) | 415.3 |
| N-H | COC(=O)c1cccc([N]C(=O)CBr)c1 + hydrogen atom ([H]) | 412.2 |
| C-H | COC(=O)c1cccc(NC(=O)[CH]Br)c1 + hydrogen atom ([H]) | 392.6 |
| C-O | methyl radical ([CH3]) + [O]C(=O)c1cccc(NC(=O)CBr)c1 | 368.4 |
| C-C | COC(=O)c1cccc(N[C]=O)c1 + [CH2]Br | 361.1 |
| C-N | COC(=O)c1cccc([NH])c1 + O=[C]CBr | 356.1 |
| C-Br | [CH2]C(=O)Nc1cccc(C(=O)OC)c1 + bromine atom ([Br]) | 276.2 |